Electron affinities of radicals, calculated (isolated molecules, 298.15 K, ±0.02 eV)

| radical | anion | electron affinity (eV) |
| --- | --- | --- |
| CC(=O)c1ccnc(C[NH])c1 | CC(=O)c1ccnc(C[NH-])c1 | 1.416 |
| [CH2]C(=O)c1ccnc(C2CC2)c1 | [CH2-]C(=O)c1ccnc(C2CC2)c1 | 2.331 |
| [CH2]C(=O)c1ccnc(C(C)(C)C)c1 | [CH2-]C(=O)c1ccnc(C(C)(C)C)c1 | 2.350 |
| [CH2]C(=O)c1ccnc(Cc2ccccc2)c1 | [CH2-]C(=O)c1ccnc(Cc2ccccc2)c1 | 2.388 |
| [CH2]C(=O)c1ccnc(CN)c1 | [CH2-]C(=O)c1ccnc(CN)c1 | 2.418 |
| [CH2]C(=O)c1ccnc(C(N)=O)c1 | [CH2-]C(=O)c1ccnc(C(N)=O)c1 | 2.491 |
| [CH2]C(=O)c1ccnc(C(F)(F)F)c1 | [CH2-]C(=O)c1ccnc(C(F)(F)F)c1 | 2.679 |
| CC(=O)c1ccnc(C([NH])=O)c1 | CC(=O)c1ccnc(C([NH-])=O)c1 | 3.195 |